# Enthalpies of isomers of C5H10ClNO (computed, isolated molecules, 298.15 K, ±0.8 kJ/mol)

{"isomer": "COCN(C)/C=C/Cl", "enthalpy_above_the_lowest_of_these_kj_per_mol": 0}
{"isomer": "COCN(C)/C=C\\Cl", "enthalpy_above_the_lowest_of_these_kj_per_mol": 10}